Bond dissociation enthalpy by substituent, calculated (isolated molecules, 298.15 K, machine-learned potential, ±0.02 eV)

| substituent | molecule | product | bond dissociation enthalpy (eV) |
| --- | --- | --- | --- |
| phenyl | CSN1CC(c2ccccc2)CC1=O | CSN1C[C](c2ccccc2)CC1=O + [H] | 3.685 |
| ethynyl | C#CC1CC(=O)N(SC)C1 | C#C[C]1CC(=O)N(SC)C1 + [H] | 3.761 |
| acetyl | CSN1CC(C(C)=O)CC1=O | CSN1C[C](C(C)=O)CC1=O + [H] | 3.834 |
| cyano | CSN1CC(C#N)CC1=O | CSN1C[C](C#N)CC1=O + [H] | 3.906 |
| carboxy | CSN1CC(C(=O)O)CC1=O | CSN1C[C](C(=O)O)CC1=O + [H] | 3.923 |
| methylthio | CSC1CC(=O)N(SC)C1 | CS[C]1CC(=O)N(SC)C1 + [H] | 3.980 |
| benzyl | CSN1CC(Cc2ccccc2)CC1=O | CSN1C[C](Cc2ccccc2)CC1=O + [H] | 4.197 |
| ethyl | CCC1CC(=O)N(SC)C1 | CC[C]1CC(=O)N(SC)C1 + [H] | 4.200 |
| isopropyl | CSN1CC(C(C)C)CC1=O | CSN1C[C](C(C)C)CC1=O + [H] | 4.219 |
| hydroxymethyl | CSN1CC(CO)CC1=O | CSN1C[C](CO)CC1=O + [H] | 4.259 |
| H | CSN1CCCC1=O | CSN1C[CH]CC1=O + [H] | 4.264 |
| fluoro | CSN1CC(F)CC1=O | CSN1C[C](F)CC1=O + [H] | 4.341 |

| substituent | molecule | product | bond dissociation enthalpy (eV) |
| --- | --- | --- | --- |
| ethynyl | C#CCC#CCC(=O)O | C#C[CH2] + [C]#CCC(=O)O | 4.830 |
| phenyl | O=C(O)CC#CCc1ccccc1 | [C]#CCC(=O)O + [CH2]c1ccccc1 | 4.864 |
| cyano | N#CCC#CCC(=O)O | [CH2]C#N + [C]#CCC(=O)O | 4.979 |
| mercapto | O=C(O)CC#CCS | [C]#CCC(=O)O + [CH2]S | 5.093 |
| amino | NCC#CCC(=O)O | [CH2]N + [C]#CCC(=O)O | 5.101 |
| formyl | O=CCC#CCC(=O)O | [CH2]C=O + [C]#CCC(=O)O | 5.105 |
| acetyl | CC(=O)CC#CCC(=O)O | [CH2]C(C)=O + [C]#CCC(=O)O | 5.200 |
| hydroxy | O=C(O)CC#CCO | [C]#CCC(=O)O + [CH2]O | 5.220 |
| methoxycarbonyl | COC(=O)CC#CCC(=O)O | [CH2]C(=O)OC + [C]#CCC(=O)O | 5.250 |
| cyclopropyl | O=C(O)CC#CCC1CC1 | [C]#CCC(=O)O + [CH2]C1CC1 | 5.343 |
| carbamoyl | NC(=O)CC#CCC(=O)O | [CH2]C(N)=O + [C]#CCC(=O)O | 5.448 |
| aminomethyl | NCCC#CCC(=O)O | [CH2]CN + [C]#CCC(=O)O | 5.567 |

| substituent | molecule | product | bond dissociation enthalpy (eV) |
| --- | --- | --- | --- |
| bromo | CSCCCCCBr | CSC[CH]CCCBr + [H] | 4.200 |
| benzyl | CSCCCCCCc1ccccc1 | CSC[CH]CCCCc1ccccc1 + [H] | 4.209 |
| trifluoromethyl | CSCCCCCC(F)(F)F | CSC[CH]CCCC(F)(F)F + [H] | 4.210 |
| methylsulfonyl | CSCCCCCS(C)(=O)=O | CSC[CH]CCCS(C)(=O)=O + [H] | 4.218 |
| mercapto | CSCCCCCS | CSC[CH]CCCS + [H] | 4.220 |
| H | CCCCCSC | CCC[CH]CSC + [H] | 4.225 |
| methoxycarbonyl | COC(=O)CCCCCSC | COC(=O)CCC[CH]CSC + [H] | 4.225 |
| phenyl | CSCCCCCc1ccccc1 | CSC[CH]CCCc1ccccc1 + [H] | 4.226 |
| hydroxymethyl | CSCCCCCCO | CSC[CH]CCCCO + [H] | 4.230 |
| cyano | CSCCCCCC#N | CSC[CH]CCCC#N + [H] | 4.234 |
| acetoxy | CSCCCCCOC(C)=O | CSC[CH]CCCOC(C)=O + [H] | 4.239 |
| acetyl | CSCCCCCC(C)=O | CSC[CH]CCCC(C)=O + [H] | 4.242 |